Reaction energies (computed, gas phase, 298.15 K, from a machine-learned potential, ±0.8 kcal/mol)

reaction: heat of reaction (kcal/mol)
- C=CN1CC(c2ccccc2)CC1=O = C#CN1CC(c2ccccc2)CC1=O + [H][H]: 51.7
- C#CN1C(=O)CC(c2ccccc2)C1Cl + Cl = C#CN1CC(c2ccccc2)CC1=O + ClCl: 31.4
- C#CN1CC(c2ccc(Cl)cc2)CC1=O + Cl = C#CN1CC(c2ccccc2)CC1=O + ClCl: 29.0
- C#CN1CC(c2cccc(Cl)c2)CC1=O + Cl = C#CN1CC(c2ccccc2)CC1=O + ClCl: 29.1